**Tautomeric equilibria, computed (isolated molecules, 298.15 K, ±0.5 kcal/mol)**

tautomer A: tautomer B; ΔH (A to B) (kcal/mol); ΔG (A to B) (kcal/mol)
CC(=O)Nc1csc(C#N)n1: CC(O)=Nc1csc(C#N)n1; 7.8; 8.6
CC(=O)Nc1csc(C#N)n1: C=C(O)Nc1csc(C#N)n1; 25.6; 26.1
C#CC1CCCC1C=O: C#CC1CCCC1=CO; 5.9; 6.4
NC(=O)c1ccc(C(N)=O)nn1: N=C(O)c1ccc(C(N)=O)nn1; 14.1; 13.9
NC(=O)c1ccc(C(N)=O)nn1: N=C(O)c1ccc(C(=N)O)nn1; 23.8; 24.8